Calculated positions (Å), relaxed molecules. Atoms in the order of the SMILES, hydrogens last

**CC(C)[C@@H]1C[C@H]1CO**

22
CC(C)[C@@H]1C[C@H]1CO
C 1.795 0.227 -1.055
C 0.922 0.873 0.015
C 0.794 2.374 -0.214
C -0.434 0.216 0.053
C -1.243 0.215 1.318
C -0.628 -1.064 0.818
C -1.512 -2.127 0.242
O -0.837 -2.933 -0.713
H 1.347 0.364 -2.041
H 1.904 -0.844 -0.878
H 2.790 0.672 -1.078
H 1.393 0.709 0.990
H 0.322 2.571 -1.179
H 0.183 2.838 0.559
H 1.772 2.857 -0.216
H -1.004 0.304 -0.867
H -0.804 0.675 2.191
H -2.316 0.318 1.241
H 0.239 -1.429 1.356
H -1.855 -2.813 1.014
H -2.396 -1.657 -0.204
H -0.429 -2.342 -1.350

**CS[C@@H](N)CP(C)C**

22
CS[C@@H](N)CP(C)C
C 0.521 1.028 2.547
S 0.455 -0.732 2.163
C 1.422 -0.766 0.601
N 1.655 -2.128 0.185
C 0.754 0.012 -0.525
P -0.906 -0.643 -1.024
C -0.977 0.114 -2.697
C -2.031 0.515 -0.151
H 0.169 1.149 3.569
H -0.118 1.608 1.883
H 1.545 1.393 2.485
H 2.385 -0.308 0.834
H 2.069 -2.667 0.934
H 0.777 -2.567 -0.069
H 0.681 1.072 -0.272
H 1.404 -0.072 -1.401
H -1.974 -0.024 -3.113
H -0.264 -0.384 -3.353
H -0.752 1.181 -2.671
H -1.731 1.555 -0.291
H -2.044 0.277 0.911
H -3.039 0.387 -0.543